## Acidities of CS(=O)(=O)C1C(=O)NC(=O)C1c1ccc(Cl)cc1, calculated (isolated molecules, 298.15 K, ±0.7 kcal/mol)

ion formed: atom | deprotonation enthalpy (kcal/mol)
CS(=O)(=O)C1C(=O)[N-]C(=O)C1c1ccc(Cl)cc1: N | 324.8
CS(=O)(=O)[C-]1C(=O)NC(=O)C1c1ccc(Cl)cc1: C | 328.3
CS(=O)(=O)C1C(=O)NC(=O)[C-]1c1ccc(Cl)cc1: C | 329.4
[CH2-]S(=O)(=O)C1C(=O)NC(=O)C1c1ccc(Cl)cc1: C | 349.6